Reaction enthalpies from bond strengths, computed (isolated molecules, 298.15 K, bond dissociation enthalpies in kJ/mol, ±2 kJ/mol)

CC(C)(CN)C[N+](=O)[O-] + O -> CC(C)(O)CN + C[N+](=O)[O-]; broken C-C in CC(C)(CN)C[N+](=O)[O-] 378.7, O-H in O 496.4; formed C-O in CC(C)(O)CN 414.4, C-H in C[N+](=O)[O-] 422.7; ΔH 875.1 - 837.1 = 38.0 kJ/mol

C(#Cc1ccc[nH]1)COC1CCNCCCS1 + ClCl -> Cl + ClC1CC(OCC#Cc2ccc[nH]2)SCCCN1; broken H-C in C(#Cc1ccc[nH]1)COC1CCNCCCS1 396.4, Cl-Cl in ClCl 242.0; formed H-Cl in Cl 431.1, C-Cl in ClC1CC(OCC#Cc2ccc[nH]2)SCCCN1 350.5; ΔH 638.4 - 781.6 = -143.2 kJ/mol

C#CCC(O)(O)C[SiH3] + N -> C#CN + CC(O)(O)C[SiH3]; broken C-C in C#CCC(O)(O)C[SiH3] 530.3, N-H in N 448.6; formed C-N in C#CN 505.5, C-H in CC(O)(O)C[SiH3] 432.1; ΔH 978.9 - 937.6 = 41.3 kJ/mol